Calculated forces (±0.9 kJ/mol/Å), one bond to hydrogen stretched or pressed. Atoms in the order of the SMILES, hydrogens last

molecule                     bond    relaxed length (Å)  length (Å)  force on H, away from its neighbour (kJ/mol/Å)  energy above the relaxed shape (kJ/mol)
CO/C=C/[C@@H](O)[Si](C)(C)C  C4–H15  1.083               0.996       374.2                                           14.9
CC(C)(C)CC(=O)C#N            C1–H11  1.090               0.959       615.0                                           35.3
C=CCc1ccc(O)o1               C3–H14  1.091               1.004       355.4                                           14.3